**Bonds broken and formed (calculated, isolated molecules, 298.15 K, bond dissociation enthalpies in kJ/mol, ±1.9 kJ/mol)**

COc1ccc[nH]1 + Cl -> COc1ccc(Cl)[nH]1 + [H][H]
Broken: C-H in COc1ccc[nH]1 502.5, Cl-H in Cl 431.1
Formed: C-Cl in COc1ccc(Cl)[nH]1 425.8, H-H in [H][H] 435.4
ΔH = 933.6 - 861.2 = 72.4 kJ/mol

C=C(C)C(Cl)CBr + [H][H] -> C=C(C)CCBr + Cl
Broken: C-Cl in C=C(C)C(Cl)CBr 291.9, H-H in [H][H] 435.4
Formed: C-H in C=C(C)CCBr 355.0, Cl-H in Cl 431.1
ΔH = 727.3 - 786.1 = -58.8 kJ/mol